Calculated vibrations of CC(C)(C)[C@H]1N(CC#N)[C@@H](CO)CC[C@]1(S)C(C)(C)Cl, C15H27ClN2OS (gas phase, harmonic)

Frequencies (harmonic, cm-1): 56, 73, 78, 94, 134, 138, 145, 158, 166, 182, 198, 202, 210, 220, 251, 255, 267, 274, 286, 293, 294, 315, 327, 328, 339, 340, 354, 369, 375, 386, 390, 423, 437, 462, 477, 498, 521, 543, 549, 572, 632, 636, 681, 775, 814, 842, 872, 890, 908, 912, 929, 942, 948, 950, 956, 970, 980, 998, 1012, 1030, 1051, 1055, 1059, 1083, 1112, 1116, 1125, 1151, 1164, 1186, 1203, 1206, 1226, 1230, 1236, 1265, 1275, 1280, 1312, 1332, 1348, 1367, 1384, 1392, 1397, 1402, 1409, 1411, 1412, 1422, 1428, 1436, 1446, 1463, 1482, 1484, 1488, 1494, 1495, 1498, 1503, 1512, 1518, 1523, 1526, 1534, 1542, 2284, 2695, 3014, 3023, 3028, 3035, 3037, 3039, 3039, 3042, 3047, 3051, 3067, 3074, 3086, 3102, 3105, 3106, 3115, 3126, 3134, 3151, 3154, 3163, 3177, 3197, 3230, 3817
Zero-point energy: 11.083 eV
Entropy at 298.15 K (vibrations below 60 cm^-1 counted as 60): 630.4 J/(mol K)
Rotational constants (GHz): 0.441, 0.231, 0.209